**Computed isomers (gas phase, 298.15 K, ±0.9 kJ/mol)**

**C14H9N5O2**

{"isomer": "N#Cc1nnncc1C#C[C@@H](O/C=N\\O)c1ccccc1", "enthalpy_above_the_lowest_of_these_kj_per_mol": 7.3}
{"isomer": "N#Cc1nnncc1C#C[C@@H](O/C=N/O)c1ccccc1", "enthalpy_above_the_lowest_of_these_kj_per_mol": 0.0}

**C10H14O4**

{"isomer": "COC(=O)[C@@H]1CCC=C[C@H]1OC(C)=O", "enthalpy_above_the_lowest_of_these_kj_per_mol": 1.6}
{"isomer": "COC(=O)[C@@H]1CCC=C[C@@H]1OC(C)=O", "enthalpy_above_the_lowest_of_these_kj_per_mol": 0.0}

**C7H16NOP**

{"isomer": "CC/N=C(/CP(C)C)OC", "enthalpy_above_the_lowest_of_these_kj_per_mol": 17.4}
{"isomer": "CC/N=C(\\CP(C)C)OC", "enthalpy_above_the_lowest_of_these_kj_per_mol": 0.0}

**C7H13NOS**

{"isomer": "C[C@@H]1CCC[C@@H](C=O)SN1", "enthalpy_above_the_lowest_of_these_kj_per_mol": 6.4}
{"isomer": "C[C@@H]1CCC[C@H](C=O)SN1", "enthalpy_above_the_lowest_of_these_kj_per_mol": 0.0}